# Geometry, calculated (isolated molecules, Å, at the energy minimum)

## O=[N+]([O-])CCCCCS, C5H11NO2S

Rotational constants (GHz): 3.686, 0.409, 0.399

20
C5H11NO2S
H -0.57 2.41 -1.31
O 2.86 -1.67 -1.20
H -0.21 -1.21 1.69
H -0.13 2.94 0.31
H 1.04 0.69 0.65
S -2.39 3.42 -0.09
H -3.14 2.72 -0.95
C -1.05 0.99 0.26
N 1.78 -2.16 -0.88
H 2.19 -1.58 1.07
H 0.53 0.16 -0.94
H -1.85 0.49 -0.29
C 0.08 -1.23 0.64
H -0.71 -1.75 0.10
H 1.21 -3.07 0.89
C 0.24 0.19 0.12
C -0.89 2.41 -0.27
O 1.01 -2.71 -1.65
C 1.36 -2.05 0.55
H -1.36 1.03 1.30

## C[C@H](C[Si](C)(C)C)c1ccc(C(N)=O)cc1P(C)C, C15H26NOPSi

Rotational constants (GHz): 0.509, 0.162, 0.137

45
C15H26NOPSi
O 2.64 5.09 0.56
C 0.19 1.23 1.87
Si -0.75 -3.28 0.09
H -2.47 -2.43 -1.50
H 1.12 2.59 3.22
H 1.16 4.76 3.29
H -2.12 -0.41 2.07
H 1.67 2.90 -2.91
H 1.08 -0.13 -3.65
C -1.61 -3.10 -1.56
H 2.10 0.43 -2.31
H -2.86 -1.21 0.69
H -1.11 -0.41 -0.80
C 1.10 0.09 -2.59
C -0.90 -0.37 0.27
C 0.28 1.77 -0.48
C -0.13 0.90 0.55
C -1.94 -3.99 1.35
C 0.69 -4.46 -0.09
H -0.94 -2.70 -2.32
C 1.99 4.54 1.43
H 0.51 2.56 -4.20
C -2.25 -0.36 0.99
N 1.92 5.03 2.70
H -2.80 0.55 0.76
H 0.09 3.71 -2.92
H 0.93 -1.51 0.19
H 0.87 -0.82 -2.05
H 2.30 5.95 2.83
H -1.45 -4.09 2.32
C 0.87 2.39 2.19
H -1.98 -4.07 -1.92
C 0.97 2.94 -0.15
H -2.82 -3.36 1.50
H 1.24 -4.55 0.84
C 0.61 2.78 -3.13
H 1.38 -4.12 -0.86
C 1.26 3.26 1.17
H 0.10 -1.64 1.72
C -0.07 -1.61 0.63
H -0.10 0.55 2.66
P -0.16 1.39 -2.23
H 0.35 -5.46 -0.36
H -2.28 -4.97 1.05
H 1.30 3.63 -0.90

## C/N=C(/C)C(F)F, C4H7F2N

Rotational constants (GHz): 3.438, 2.212, 1.630

14
C4H7F2N
H -1.48 1.87 0.90
H -1.49 1.85 -0.88
H -0.38 -2.42 0.23
N -0.58 -0.46 0.96
C -0.26 0.37 0.05
F 2.02 0.36 -0.56
C 0.06 -1.77 0.99
H -0.10 2.50 -0.03
C -0.87 1.73 0.01
F 0.55 0.83 -2.12
H 0.77 -0.98 -1.34
C 0.77 0.06 -1.02
H 1.14 -1.73 0.84
H -0.14 -2.22 1.96

## C/N=C(\C)C(F)F, C4H7F2N

Rotational constants (GHz): 4.780, 1.598, 1.553

14
C4H7F2N
C 0.45 0.99 -1.71
C -1.10 -1.42 0.63
F -1.92 -0.95 1.61
H 1.51 0.79 -1.56
H -1.70 -1.89 -0.14
C 0.63 0.42 1.07
H 0.25 1.06 -2.77
H 1.67 0.34 0.77
C -0.25 -0.31 0.10
N -0.36 -0.09 -1.15
F -0.31 -2.36 1.22
H 0.38 1.48 1.10
H 0.22 1.94 -1.24
H 0.52 0.01 2.07

## CN(C)Cc1cccc([C@H](N)C(=O)Oc2ncnc3c2CCC3)c1, C18H22N4O2

Rotational constants (GHz): 0.344, 0.175, 0.135

46
C18H22N4O2
C -1.71 -4.82 1.74
H 1.19 4.01 -0.98
H -0.30 -0.80 -0.37
C -1.58 1.46 1.14
C 0.93 -2.48 -1.13
N 1.74 2.44 -2.20
H -0.90 2.57 -2.50
N -2.16 -3.63 2.15
C -0.33 1.95 0.77
N -0.72 -5.05 0.88
C -0.15 -3.95 0.38
C -2.35 1.77 -1.13
H -3.56 0.97 0.46
H 0.46 2.00 1.50
H 3.75 3.06 -1.90
C 0.98 -3.92 -0.60
C -1.22 -0.45 2.57
O -0.12 -0.73 2.96
H 2.68 4.23 -2.69
H 1.92 -4.13 -0.07
C 2.92 3.17 -2.61
H 1.14 0.46 -1.87
H -2.89 0.84 2.71
C -1.10 2.27 -1.49
H 0.87 -4.68 -1.38
H 1.05 -1.23 0.67
C -0.53 -2.66 0.72
H -2.21 -5.68 2.16
C 1.27 2.92 -0.91
H -3.13 1.70 -1.86
C -2.59 1.36 0.18
C -1.56 -2.57 1.64
H -0.25 1.45 3.73
C 0.29 -1.64 -0.00
O -2.08 -1.35 2.02
N -1.23 1.70 3.64
C 2.03 1.02 -2.14
C -1.82 0.94 2.55
C -0.08 2.36 -0.54
H 3.25 2.82 -3.59
H 1.91 -2.10 -1.42
H 2.82 0.79 -1.40
H 1.99 2.70 -0.11
H 2.37 0.67 -3.11
H -1.29 2.69 3.45
H 0.28 -2.44 -2.01

## COCc1ccc(CF)o1, C7H9FO2

Rotational constants (GHz): 2.716, 0.730, 0.649

19
C7H9FO2
O -0.69 -0.30 0.20
H 3.27 -0.41 1.76
C 1.28 -1.50 -0.59
C 0.27 -0.42 -0.76
H 1.65 0.23 1.42
C 0.10 0.55 -1.70
O 2.48 -1.07 0.03
C -1.04 1.32 -1.29
H 0.82 -2.31 -0.01
C -2.61 1.06 0.76
H 1.83 -1.45 1.96
C 2.29 -0.65 1.36
H -1.48 2.16 -1.79
C -1.48 0.75 -0.14
H 0.71 0.70 -2.57
H 1.57 -1.88 -1.56
H -2.32 0.98 1.80
F -3.66 0.16 0.56
H -2.99 2.06 0.55